Enthalpies of isomers, computed (gas phase, 298.15 K)

**C5H15NO2Si (±0.19 kcal/mol)**

isomer,relative enthalpy (kcal/mol)
CN(C)[C@H](O)[C@@H](O)C[SiH3],0.0
CN(C)[C@H](O)[C@H](O)C[SiH3],0.3

**C10H13NO (±0.2 kcal/mol)**

isomer,relative enthalpy (kcal/mol)
c1coc([C@H]2N[C@@H]2C2CCC2)c1,0.0
c1coc([C@H]2N[C@H]2C2CCC2)c1,1.4

**C3H9B2NO4 (±0.2 kcal/mol)**

isomer,relative enthalpy (kcal/mol)
C/N=C(\CB(O)O)B(O)O,0.0
C/N=C(/CB(O)O)B(O)O,3.5

**C15H22N2O2 (±0.8 kcal/mol)**

isomer,relative enthalpy (kcal/mol)
c1nc(OC[C@H]2CC[C@H]3O[C@H]4CCC[C@H]4C[C@H]23)c[nH]1,0.0
C=Cc1ccc([C@H](C)[C@H](OC)C(N)=O)cc1N(C)C,5.1

**C11H18N2O (±0.2 kcal/mol)**

isomer,relative enthalpy (kcal/mol)
C=C[C@H]1CN[C@@H]2NCCC[C@@]2(C=O)C1,0.0
C=C[C@H]1CN[C@@H]2NCCC[C@]2(C=O)C1,0.8
C=C[C@H]1CN[C@H]2NCCC[C@]2(C=O)C1,2.9
C=C[C@H]1CN[C@H]2NCCC[C@@]2(C=O)C1,3.8

**C11H11N (±0.5 kcal/mol)**

isomer,relative enthalpy (kcal/mol)
C=C(C)Cc1cccc(C#N)c1,0.0
C=C(C)c1cccc(CC#N)c1,0.3
C=Cc1cccc(CCC#N)c1,1.0
C=CCCc1cccc(C#N)c1,3.6
C=C(C)c1cccnc1C#CC,35.6
C=CCc1ncccc1C#CC,35.8
C#Cc1cccc(NCC=C)c1,42.8
C#CCNc1cccc(C=C)c1,44.0

**C12H24N2OS (±0.7 kcal/mol)**

isomer,relative enthalpy (kcal/mol)
C[C@]1(O[C@H]2CCNCCCN2)CCCSC1,0.0
ON[C@H]1NCCC[C@H]1CC[C@@H]1CCCSC1,15.4

**C6H9NO2 (±0.19 kcal/mol)**

isomer,relative enthalpy (kcal/mol)
C=CC/C(=N\O)C(C)=O,0.0
C=CC/C(=N/O)C(C)=O,4.6